Calculated conformers (gas phase, atoms numbered as in the SMILES, hydrogens last, from a machine-learned potential, ±0.4 kJ/mol)

O=S(=O)(CC[C@H]1CCc2ncccc21)[C@H]1CCCSNC1

conformer: shape | relative energy (kJ/mol)
- 1: O1-S2-C4-C5 -64°; S2-C4-C5-C6 -165°; C4-C5-C6-C7 -61°; O1-S2-C15-C16 59° | 0.0
- 2: O1-S2-C4-C5 -81°; S2-C4-C5-C6 65°; C4-C5-C6-C7 57°; O1-S2-C15-C16 -175° | 0.3
- 3: O1-S2-C4-C5 -65°; S2-C4-C5-C6 -175°; C4-C5-C6-C7 74°; O1-S2-C15-C16 41°; hydrogen bond N20-H···O3 2.24 Å | 4.0
- 4: O1-S2-C4-C5 -50°; S2-C4-C5-C6 -179°; C4-C5-C6-C7 -62°; O1-S2-C15-C16 179° | 5.9
- 5: O1-S2-C4-C5 65°; S2-C4-C5-C6 179°; C4-C5-C6-C7 64°; O1-S2-C15-C16 55° | 6.9

O=S(=O)(CC[C@H]1CCc2ncccc21)[C@@H]1CCCSNC1

- 1: O1-S2-C4-C5 75°; S2-C4-C5-C6 -68°; C4-C5-C6-C7 -171°; O1-S2-C15-C16 -58° | 0.0
- 2: O1-S2-C4-C5 -47°; S2-C4-C5-C6 173°; C4-C5-C6-C7 -179°; O1-S2-C15-C16 -41°; hydrogen bond N20-H···O3 2.24 Å | 3.5
- 3: O1-S2-C4-C5 48°; S2-C4-C5-C6 62°; C4-C5-C6-C7 66°; O1-S2-C15-C16 -45°; hydrogen bond N20-H···O3 2.23 Å | 3.9
- 4: O1-S2-C4-C5 62°; S2-C4-C5-C6 -177°; C4-C5-C6-C7 -177°; O1-S2-C15-C16 -59° | 3.9
- 5: O1-S2-C4-C5 78°; S2-C4-C5-C6 -66°; C4-C5-C6-C7 -172°; O1-S2-C15-C16 -52° | 6.5

O=S(=O)(CC[C@H]1OCCO[C@H]2SC[C@H]12)c1cc(Br)n[nH]1

- 1: O1-S2-C4-C5 -49°; S2-C4-C5-C6 -150°; C4-C5-C6-O7 60°; O1-S2-C15-C16 180° | 0.0
- 2: O1-S2-C4-C5 -49°; S2-C4-C5-C6 -171°; C4-C5-C6-O7 59°; O1-S2-C15-C16 -175° | 0.9
- 3: O1-S2-C4-C5 -177°; S2-C4-C5-C6 -177°; C4-C5-C6-O7 57°; O1-S2-C15-C16 43° | 2.0
- 4: O1-S2-C4-C5 66°; S2-C4-C5-C6 -176°; C4-C5-C6-O7 58°; O1-S2-C15-C16 -170° | 3.4
- 5: O1-S2-C4-C5 65°; S2-C4-C5-C6 82°; C4-C5-C6-O7 60°; O1-S2-C15-C16 34° | 4.8

O=S(=O)(CC[C@H]1OCCO[C@H]2SC[C@@H]12)c1cc(Br)n[nH]1

- 1: O1-S2-C4-C5 -49°; S2-C4-C5-C6 -177°; C4-C5-C6-O7 58°; O1-S2-C15-C16 -174° | 0.0
- 2: O1-S2-C4-C5 -77°; S2-C4-C5-C6 66°; C4-C5-C6-O7 52°; O1-S2-C15-C16 -39° | 0.5
- 3: O1-S2-C4-C5 49°; S2-C4-C5-C6 176°; C4-C5-C6-O7 56°; O1-S2-C15-C16 173° | 1.4
- 4: O1-S2-C4-C5 68°; S2-C4-C5-C6 177°; C4-C5-C6-O7 57°; O1-S2-C15-C16 -169° | 2.4
- 5: O1-S2-C4-C5 -177°; S2-C4-C5-C6 -180°; C4-C5-C6-O7 171°; O1-S2-C15-C16 41° | 7.8